# Calculated bond dissociation enthalpy by substituent (gas phase, 298.15 K, ±0.02 eV)

{"substituent": "isopropenyl", "molecule": "C=C(C)C(Br)CS(C)(=O)=O", "product": "C=C(C)C(Br)[CH]S(C)(=O)=O + [H]", "bond_dissociation_enthalpy_ev": 4.247}
{"substituent": "H", "molecule": "CS(=O)(=O)CCBr", "product": "CS(=O)(=O)[CH]CBr + [H]", "bond_dissociation_enthalpy_ev": 4.253}
{"substituent": "chloromethyl", "molecule": "CS(=O)(=O)CC(Br)CCl", "product": "CS(=O)(=O)[CH]C(Br)CCl + [H]", "bond_dissociation_enthalpy_ev": 4.259}
{"substituent": "difluoromethyl", "molecule": "CS(=O)(=O)CC(Br)C(F)F", "product": "CS(=O)(=O)[CH]C(Br)C(F)F + [H]", "bond_dissociation_enthalpy_ev": 4.299}
{"substituent": "methylsulfonyl", "molecule": "CS(=O)(=O)CC(Br)S(C)(=O)=O", "product": "CS(=O)(=O)[CH]C(Br)S(C)(=O)=O + [H]", "bond_dissociation_enthalpy_ev": 4.299}
{"substituent": "chloro", "molecule": "CS(=O)(=O)CC(Cl)Br", "product": "CS(=O)(=O)[CH]C(Cl)Br + [H]", "bond_dissociation_enthalpy_ev": 4.316}